Electron affinities of radicals, calculated (isolated molecules, 298.15 K, from a machine-learned potential, ±2 kJ/mol)

radical: anion; electron affinity (kJ/mol)
[NH]C(=O)C(O)C=CC=O: [NH-]C(=O)C(O)C=CC=O; 362
NC(=O)[C](O)C=CC=O: NC(=O)[C-](O)C=CC=O; 225
NC(=O)C([O])C=CC=O: NC(=O)C([O-])C=CC=O; 312
[NH]C(=O)C=CC(O)c1ccco1: [NH-]C(=O)C=CC(O)c1ccco1; 340
NC(=O)C=CC([O])c1ccco1: NC(=O)C=CC([O-])c1ccco1; 315
[NH]C(O)C=CC(=O)[SiH3]: [NH-]C(O)C=CC(=O)[SiH3]; 215
NC([O])C=CC(=O)[SiH3]: NC([O-])C=CC(=O)[SiH3]; 274
[NH]CC(=O)C=CC(O)c1ccc(F)cc1: [NH-]CC(=O)C=CC(O)c1ccc(F)cc1; 169
N[CH]C(=O)C=CC(O)c1ccc(F)cc1: N[CH-]C(=O)C=CC(O)c1ccc(F)cc1; 193
NCC(=O)C=CC([O])c1ccc(F)cc1: NCC(=O)C=CC([O-])c1ccc(F)cc1; 285
[NH]CC(O)C=CC=O: [NH-]CC(O)C=CC=O; 184
NCC([O])C=CC=O: NCC([O-])C=CC=O; 272
[NH]c1ccc(C(=O)C=CC(O)C(F)(F)F)cc1: [NH-]c1ccc(C(=O)C=CC(O)C(F)(F)F)cc1; 288
Nc1ccc(C(=O)C=CC([O])C(F)(F)F)cc1: Nc1ccc(C(=O)C=CC([O-])C(F)(F)F)cc1; 301
[NH]c1ccc(C(=O)C=CCO)cc1: [NH-]c1ccc(C(=O)C=CCO)cc1; 260
Nc1ccc(C(=O)C=CC[O])cc1: Nc1ccc(C(=O)C=CC[O-])cc1; 227